## Geometry of FC(F)(F)Oc1n[nH]c(NC2CCCC2)n1, C8H11F3N4O, calculated (gas phase, Å, at the energy minimum)

27
FC(F)(F)Oc1n[nH]c(NC2CCCC2)n1 C8H11F3N4O
H -0.834 -2.253 -0.520
H -1.435 -1.203 0.765
H -2.699 1.014 -1.429
H -3.601 -1.095 -0.193
H -0.078 -0.447 -1.708
C 2.395 1.230 1.544
C 0.671 0.847 0.465
C 4.396 1.385 2.744
F 5.146 2.347 3.254
N 1.361 1.866 0.955
N 1.291 -0.313 0.744
N -0.515 0.941 -0.200
C -2.884 -1.618 -0.827
H 1.001 -1.255 0.562
F 4.043 0.566 3.724
H -2.355 -1.622 -2.924
C -0.925 -0.145 -1.082
H -0.678 1.873 -0.544
O 3.330 1.996 2.165
H -1.736 0.780 -2.894
C -2.082 0.300 -1.981
H -3.157 -2.671 -0.834
C -2.880 -0.979 -2.214
N 2.433 -0.075 1.472
H -3.877 -0.791 -2.608
F 5.126 0.702 1.874
C -1.457 -1.381 -0.309

Rotational constants (GHz): 2.136, 0.187, 0.180